## Calculated bond dissociation enthalpies (isolated molecules, 298.15 K, ±2 kJ/mol)

### CN(C)CC(O)Cc1ccccc1

bond	radicals formed	bond dissociation enthalpy (kJ/mol)
C-H	CN(C)CC(O)Cc1cc[c]cc1 + hydrogen atom, [H]	472.3
C-H	CN(C)CC(O)Cc1[c]cccc1 + hydrogen atom, [H]	470.6
C-H	CN(C)CC(O)Cc1c[c]ccc1 + hydrogen atom, [H]	470.6
O-H	CN(C)CC([O])Cc1ccccc1 + hydrogen atom, [H]	439.3
C-C	[CH2]C(O)CN(C)C + phenyl radical, [c]1ccccc1	435.7
C-O	CN(C)C[CH]Cc1ccccc1 + hydroxyl radical, [OH]	407.2
C-H	CN(C)[CH]C(O)Cc1ccccc1 + hydrogen atom, [H]	394.8
C-H	[CH2]N(C)CC(O)Cc1ccccc1 + hydrogen atom, [H]	387.1
C-H	CN(C)C[C](O)Cc1ccccc1 + hydrogen atom, [H]	386.8
C-H	CN(C)CC(O)[CH]c1ccccc1 + hydrogen atom, [H]	373.8
C-N	C[N]C + [CH2]C(O)Cc1ccccc1	342.7
C-C	[CH2]N(C)C + O[CH]Cc1ccccc1	337.0
C-N	methyl radical, [CH3] + C[N]CC(O)Cc1ccccc1	327.7
C-C	CN(C)C[CH]O + benzyl radical, [CH2]c1ccccc1	309.1

### COC(=O)CC(O)CBr

bond	radicals formed	bond dissociation enthalpy (kJ/mol)
O-H	COC(=O)CC([O])CBr + hydrogen atom, [H]	457.2
C-O	methoxy radical, C[O] + O=[C]CC(O)CBr	426.4
C-H	COC(=O)CC(O)[CH]Br + hydrogen atom, [H]	418.6
C-H	[CH2]OC(=O)CC(O)CBr + hydrogen atom, [H]	418.4
C-H	COC(=O)[CH]C(O)CBr + hydrogen atom, [H]	403.9
C-C	CO[C]=O + [CH2]C(O)CBr	399.2
C-O	COC(=O)C[CH]CBr + hydroxyl radical, [OH]	396.3
C-O	methyl radical, [CH3] + [O]C(=O)CC(O)CBr	376.9
C-H	COC(=O)C[C](O)CBr + hydrogen atom, [H]	371.0
C-C	COC(=O)C[CH]O + [CH2]Br	361.9
C-C	[CH2]C(=O)OC + O[CH]CBr	339.3
C-Br	[CH2]C(O)CC(=O)OC + bromine atom, [Br]	300.3

### COC(=O)CC(O)CC(=O)OC

bond	radicals formed	bond dissociation enthalpy (kJ/mol)
O-H	COC(=O)CC([O])CC(=O)OC + hydrogen atom, [H]	458.1
C-O	methoxy radical, C[O] + COC(=O)CC(O)C[C]=O	421.9
C-H	[CH2]OC(=O)CC(O)CC(=O)OC + hydrogen atom, [H]	416.2
C-O	COC(=O)C[CH]CC(=O)OC + hydroxyl radical, [OH]	412.4
C-H	COC(=O)[CH]C(O)CC(=O)OC + hydrogen atom, [H]	399.7
C-C	CO[C]=O + [CH2]C(O)CC(=O)OC	398.0
C-H	COC(=O)C[C](O)CC(=O)OC + hydrogen atom, [H]	394.1
C-O	methyl radical, [CH3] + COC(=O)CC(O)CC([O])=O	370.3
C-C	[CH2]C(=O)OC + COC(=O)C[CH]O	349.0